Heats of reaction (calculated, gas phase, 298.15 K, ±3 kJ/mol)

reaction,type,heat of reaction (kJ/mol)
CC(CN(C)C)CC(C)(C)C + C (methane) -> CC (ethane) + CC(C)CC(C)CN(C)C,exchange of groups with methane,15.0
CC(CN(C)C)CC(C)(C)C + ClCl (chlorine) -> CC(CN(C)CCl)CC(C)(C)C + Cl (hydrogen chloride),chlorination of a saturated carbon,-140.5
CC(CN(C)C)CC(C)(C)C + ClCl (chlorine) -> CC(CC(C)(C)C)C(Cl)N(C)C + Cl (hydrogen chloride),chlorination of a saturated carbon,-151.4
CC(CN(C)C)CC(C)(C)C + C (methane) -> CC(C)(C)C (neopentane) + CC(C)CN(C)C,exchange of groups with methane,-0.5